## Calculated reaction energies (gas phase, 298.15 K, machine-learned potential, ±3 kJ/mol)

| reaction | reaction enthalpy (kJ/mol) | Gibbs energy of reaction (kJ/mol) |
| --- | --- | --- |
| CC(C)c1ccc2ccc(N(C)CCl)cc2n1 + hydrogen chloride (Cl) ⇌ CC(C)c1ccc2ccc(N(C)C)cc2n1 + chlorine (ClCl) | 138 | 135 |
| ethane (CC) + CCc1ccc2ccc(N(C)C)cc2n1 ⇌ CC(C)c1ccc2ccc(N(C)C)cc2n1 + methane (C) | -18 | -12 |
| ethane (CC) + O=COCOCOCc1cccs1 ⇌ CC(=O)OCOCOCc1cccs1 + methane (C) | -50 | -46 |
| acetic acid (CC(=O)O) + OCOCOCc1cccs1 ⇌ CC(=O)OCOCOCc1cccs1 + water (O) | -7 | 2 |
| O=[N+]([O-])c1ccc(CBr)c(Cl)c1 + hydrogen chloride (Cl) ⇌ O=[N+]([O-])c1ccc(CBr)cc1 + chlorine (ClCl) | 117 | 113 |
| O=[N+]([O-])c1ccc(CBr)cc1[N+](=O)[O-] + water (O) ⇌ O=[N+]([O-])c1ccc(CBr)cc1 + nitric acid (O[N+](=O)[O-]) | 77 | 70 |
| C[Si](C)(C)C1C=CC(CC(Br)CBr)C=C1 ⇌ C=CCC1C=CC([Si](C)(C)C)C=C1 + bromine (BrBr) | 123 | 73 |
| CCCC1C=CC([Si](C)(C)C)C=C1 ⇌ C=CCC1C=CC([Si](C)(C)C)C=C1 + hydrogen ([H][H]) | 124 | 88 |
| CS(=O)(=O)c1cc(F)c([N+](=O)[O-])c(Cl)n1 + water (O) ⇌ CS(=O)(=O)c1cc(F)cc(Cl)n1 + nitric acid (O[N+](=O)[O-]) | 66 | 61 |
| CS(=O)(=O)c1nc(Cl)cc(F)c1[N+](=O)[O-] + water (O) ⇌ CS(=O)(=O)c1cc(F)cc(Cl)n1 + nitric acid (O[N+](=O)[O-]) | 56 | 49 |
| CNC1CNC(NC)SC1 + methyl acetate (COC(C)=O) ⇌ CNC1CNC(NCC(=O)OC)SC1 + methane (C) | -19 | -5 |
| CNC1CNC(NCC(=O)O)SC1 + methanol (CO) ⇌ CNC1CNC(NCC(=O)OC)SC1 + water (O) | -29 | -22 |
| N#CC(O)(CCl)C(F)(F)F + hydrogen chloride (Cl) ⇌ CC(O)(C#N)C(F)(F)F + chlorine (ClCl) | 97 | 95 |
| CC(F)(F)F + CC(O)C#N ⇌ CC(O)(C#N)C(F)(F)F + methane (C) | 9 | 17 |
| CCOC1CC1OC(=O)c1nnc(OC2CC2)nc1[N+](=O)[O-] + water (O) ⇌ CCOC1CC1OC(=O)c1cnc(OC2CC2)nn1 + nitric acid (O[N+](=O)[O-]) | 80 | 72 |
| CCOC1CC1OC(=O)c1cnc(OC2(Cl)CC2)nn1 + hydrogen chloride (Cl) ⇌ CCOC1CC1OC(=O)c1cnc(OC2CC2)nn1 + chlorine (ClCl) | 111 | 105 |
| COC(=O)c1cncc(OC)c1[N+](=O)[O-] + water (O) ⇌ COC(=O)c1cncc(OC)c1 + nitric acid (O[N+](=O)[O-]) | 80 | 75 |
| COC(=O)c1cncc(OCCl)c1 + hydrogen chloride (Cl) ⇌ COC(=O)c1cncc(OC)c1 + chlorine (ClCl) | 123 | 120 |
| CN(C)c1ccc(C(=O)O)c([N+](=O)[O-])c1 + water (O) ⇌ CN(C)c1ccc(C(=O)O)cc1 + nitric acid (O[N+](=O)[O-]) | 98 | 92 |
| CN(CCl)c1ccc(C(=O)O)cc1 + hydrogen chloride (Cl) ⇌ CN(C)c1ccc(C(=O)O)cc1 + chlorine (ClCl) | 135 | 132 |
| Nc1ccc(COS(=O)(=O)O)cc1 + 2 water (O) ⇌ O=[N+]([O-])c1ccc(COS(=O)(=O)O)cc1 + 3 hydrogen ([H][H]) | 472 | 458 |
| O=[N+]([O-])c1ccc(COS(=O)(=O)O)c([N+](=O)[O-])c1 + water (O) ⇌ O=[N+]([O-])c1ccc(COS(=O)(=O)O)cc1 + nitric acid (O[N+](=O)[O-]) | 106 | 97 |
| CC(=O)OCC(O)(C#N)Cc1ccc(F)cc1 ⇌ CC(=O)OCC(=O)Cc1ccc(F)cc1 + hydrogen cyanide (C#N) | 52 | 5 |
| CC(=O)Cc1ccc(F)cc1 + methyl acetate (COC(C)=O) ⇌ CC(=O)OCC(=O)Cc1ccc(F)cc1 + methane (C) | -12 | 3 |